Calculated bond lengths and angles (gas phase, atoms numbered as in the SMILES, hydrogens last)

C#CC[C@H]1C[C@@H]1/C=C/CN:

{"bond": "C1#C2", "length_angstrom": 1.205}
{"bond": "C2-C3", "length_angstrom": 1.462}
{"bond": "C3-C4", "length_angstrom": 1.516}
{"bond": "C4-C5", "length_angstrom": 1.501}
{"bond": "C5-C6", "length_angstrom": 1.503}
{"bond": "C6-C7", "length_angstrom": 1.480}
{"bond": "C7=C8", "length_angstrom": 1.334}
{"bond": "C8-C9", "length_angstrom": 1.495}
{"bond": "C9-N10", "length_angstrom": 1.465}
{"bond": "C6-C4", "length_angstrom": 1.508}

{"angle": "C1-C2-C3", "value_degrees": 179.1}
{"angle": "C2-C3-C4", "value_degrees": 113.8}
{"angle": "C3-C4-C5", "value_degrees": 121.5}
{"angle": "C3-C4-C6", "value_degrees": 121.6}
{"angle": "C5-C4-C6", "value_degrees": 59.9}
{"angle": "C4-C5-C6", "value_degrees": 60.3}
{"angle": "C5-C6-C7", "value_degrees": 121.9}
{"angle": "C5-C6-C4", "value_degrees": 59.8}
{"angle": "C7-C6-C4", "value_degrees": 119.4}
{"angle": "C6-C7-C8", "value_degrees": 125.7}
{"angle": "C7-C8-C9", "value_degrees": 123.7}
{"angle": "C8-C9-N10", "value_degrees": 109.6}

O=S(=O)(N[C@H]1CCCC[C@H]2NCN[C@H]21)c1ccc2c(c1)CNCC2:

{"bond": "O1=S2", "length_angstrom": 1.427}
{"bond": "S2=O3", "length_angstrom": 1.427}
{"bond": "S2-N4", "length_angstrom": 1.636}
{"bond": "N4-C5", "length_angstrom": 1.468}
{"bond": "C5-C6", "length_angstrom": 1.527}
{"bond": "C6-C7", "length_angstrom": 1.522}
{"bond": "C7-C8", "length_angstrom": 1.523}
{"bond": "C8-C9", "length_angstrom": 1.526}
{"bond": "C9-C10", "length_angstrom": 1.518}
{"bond": "C10-N11", "length_angstrom": 1.470}
{"bond": "N11-C12", "length_angstrom": 1.443}
{"bond": "C12-N13", "length_angstrom": 1.468}
{"bond": "N13-C14", "length_angstrom": 1.471}
{"bond": "S2-C15", "length_angstrom": 1.764}
{"bond": "C15:C16", "length_angstrom": 1.394}
{"bond": "C16:C17", "length_angstrom": 1.384}
{"bond": "C17:C18", "length_angstrom": 1.399}
{"bond": "C18:C19", "length_angstrom": 1.396}
{"bond": "C19:C20", "length_angstrom": 1.396}
{"bond": "C19-C21", "length_angstrom": 1.514}
{"bond": "C21-N22", "length_angstrom": 1.455}
{"bond": "N22-C23", "length_angstrom": 1.457}
{"bond": "C23-C24", "length_angstrom": 1.524}
{"bond": "C14-C5", "length_angstrom": 1.532}
{"bond": "C20:C15", "length_angstrom": 1.386}
{"bond": "C14-C10", "length_angstrom": 1.567}
{"bond": "C24-C18", "length_angstrom": 1.509}

{"angle": "O1-S2-O3", "value_degrees": 121.6}
{"angle": "O1-S2-N4", "value_degrees": 107.8}
{"angle": "O1-S2-C15", "value_degrees": 107.3}
{"angle": "O3-S2-N4", "value_degrees": 105.5}
{"angle": "O3-S2-C15", "value_degrees": 108.0}
{"angle": "N4-S2-C15", "value_degrees": 105.6}
{"angle": "S2-N4-C5", "value_degrees": 120.2}
{"angle": "N4-C5-C6", "value_degrees": 114.3}
{"angle": "N4-C5-C14", "value_degrees": 107.3}
{"angle": "C6-C5-C14", "value_degrees": 114.0}
{"angle": "C5-C6-C7", "value_degrees": 116.9}
{"angle": "C6-C7-C8", "value_degrees": 115.5}
{"angle": "C7-C8-C9", "value_degrees": 114.0}
{"angle": "C8-C9-C10", "value_degrees": 114.6}

O=S(=O)(N[C@H]1CCCC[C@@H]2NCN[C@H]21)c1ccc2c(c1)CNCC2:

{"bond": "O1=S2", "length_angstrom": 1.430}
{"bond": "S2=O3", "length_angstrom": 1.432}
{"bond": "S2-N4", "length_angstrom": 1.638}
{"bond": "N4-C5", "length_angstrom": 1.468}
{"bond": "C5-C6", "length_angstrom": 1.530}
{"bond": "C6-C7", "length_angstrom": 1.533}
{"bond": "C7-C8", "length_angstrom": 1.530}
{"bond": "C8-C9", "length_angstrom": 1.526}
{"bond": "C9-C10", "length_angstrom": 1.518}
{"bond": "C10-N11", "length_angstrom": 1.464}
{"bond": "N11-C12", "length_angstrom": 1.459}
{"bond": "C12-N13", "length_angstrom": 1.460}
{"bond": "N13-C14", "length_angstrom": 1.481}
{"bond": "S2-C15", "length_angstrom": 1.762}
{"bond": "C15:C16", "length_angstrom": 1.389}
{"bond": "C16:C17", "length_angstrom": 1.388}
{"bond": "C17:C18", "length_angstrom": 1.395}
{"bond": "C18:C19", "length_angstrom": 1.400}
{"bond": "C19:C20", "length_angstrom": 1.391}
{"bond": "C19-C21", "length_angstrom": 1.515}
{"bond": "C21-N22", "length_angstrom": 1.455}
{"bond": "N22-C23", "length_angstrom": 1.457}
{"bond": "C23-C24", "length_angstrom": 1.524}
{"bond": "C14-C5", "length_angstrom": 1.533}
{"bond": "C20:C15", "length_angstrom": 1.389}
{"bond": "C14-C10", "length_angstrom": 1.536}
{"bond": "C24-C18", "length_angstrom": 1.509}

{"angle": "O1-S2-O3", "value_degrees": 120.8}
{"angle": "O1-S2-N4", "value_degrees": 105.3}
{"angle": "O1-S2-C15", "value_degrees": 108.3}
{"angle": "O3-S2-N4", "value_degrees": 110.8}
{"angle": "O3-S2-C15", "value_degrees": 107.1}
{"angle": "N4-S2-C15", "value_degrees": 103.3}
{"angle": "S2-N4-C5", "value_degrees": 119.5}
{"angle": "N4-C5-C6", "value_degrees": 111.0}
{"angle": "N4-C5-C14", "value_degrees": 106.7}
{"angle": "C6-C5-C14", "value_degrees": 113.5}
{"angle": "C5-C6-C7", "value_degrees": 115.4}
{"angle": "C6-C7-C8", "value_degrees": 113.6}
{"angle": "C7-C8-C9", "value_degrees": 115.8}
{"angle": "C8-C9-C10", "value_degrees": 114.1}